Bond strengths (calculated, isolated molecules, 298.15 K, ±0.6 kcal/mol)

COC(=O)CC(=O)C=CCC(C)(C)C

| bond | radicals formed | bond dissociation enthalpy (kcal/mol) |
| --- | --- | --- |
| C-C | [CH2]C=CC(=O)CC(=O)OC + C[C](C)C | 71.4 |
| C-C | [CH2]C(=O)OC + CC(C)(C)CC=C[C]=O | 79.0 |
| C-H | COC(=O)CC(=O)C=C[CH]C(C)(C)C + [H] | 87.0 |
| C-C | CO[C]=O + [CH2]C(=O)C=CCC(C)(C)C | 87.2 |
| C-C | COC(=O)CC(=O)C=CC[C](C)C + [CH3] | 88.3 |
| C-O | [CH3] + CC(C)(C)CC=CC(=O)CC([O])=O | 88.7 |
| C-H | COC(=O)[CH]C(=O)C=CCC(C)(C)C + [H] | 96.9 |
| C-C | COC(=O)C[C]=O + [CH]=CCC(C)(C)C | 99.3 |
| C-H | [CH2]OC(=O)CC(=O)C=CCC(C)(C)C + [H] | 99.6 |
| C-O | C[O] + CC(C)(C)CC=CC(=O)C[C]=O | 100.8 |
| C-H | [CH2]C(C)(C)CC=CC(=O)CC(=O)OC + [H] | 102.1 |
| C-C | [CH]=CC(=O)CC(=O)OC + [CH2]C(C)(C)C | 103.6 |
| C-H | COC(=O)CC(=O)C=[C]CC(C)(C)C + [H] | 106.9 |
| C-H | COC(=O)CC(=O)[C]=CCC(C)(C)C + [H] | 109.5 |

C=CC=Cc1ccc(C(F)(F)F)cc1

| bond | radicals formed | bond dissociation enthalpy (kcal/mol) |
| --- | --- | --- |
| C-H | C=[C]C=Cc1ccc(C(F)(F)F)cc1 + [H] | 96.9 |
| C-H | C=C[C]=Cc1ccc(C(F)(F)F)cc1 + [H] | 102.2 |
| C-H | C=CC=[C]c1ccc(C(F)(F)F)cc1 + [H] | 105.2 |
| C-C | C=CC=Cc1cc[c]cc1 + F[C](F)F | 110.9 |
| C-H | [CH]=CC=Cc1ccc(C(F)(F)F)cc1 + [H] | 111.9 |
| C-H | C=CC=Cc1[c]cc(C(F)(F)F)cc1 + [H] | 112.6 |
| C-H | C=CC=Cc1c[c]c(C(F)(F)F)cc1 + [H] | 114.1 |
| C-C | [CH]=C + [CH]=Cc1ccc(C(F)(F)F)cc1 | 116.7 |
| C-F | C=CC=Cc1ccc([C](F)F)cc1 + [F] | 116.8 |
| C-C | [CH]=CC=C + FC(F)(F)c1cc[c]cc1 | 118.4 |